## Proton affinities (computed, gas phase, 298.15 K, ±0.5 kcal/mol)

### OC1CC(F)O1

ion formed,atom,proton affinity (kcal/mol)
[OH2+]C1CC(F)O1,O,179.9

### CC(=O)C(=O)Cc1ccc(F)cc1

ion formed,atom,proton affinity (kcal/mol)
CC(=O)C(=[OH+])Cc1ccc(F)cc1,O,193.0
CC(=[OH+])C(=O)Cc1ccc(F)cc1,O,192.1

### Cc1cccc(C(=O)OCF)c1

ion formed,atom,proton affinity (kcal/mol)
Cc1cccc(C(=[OH+])OCF)c1,O,198.2

### CP(C)C(O)(C#N)Cc1ccc(C(F)(F)F)cc1

ion formed,atom,proton affinity (kcal/mol)
C[PH+](C)C(O)(C#N)Cc1ccc(C(F)(F)F)cc1,P,215.7
CP(C)C(O)(C#[NH+])Cc1ccc(C(F)(F)F)cc1,N,191.4
CP(C)C([OH2+])(C#N)Cc1ccc(C(F)(F)F)cc1,O,183.0

### COc1ccc([SiH2]C)cc1

ion formed,atom,proton affinity (kcal/mol)
C[OH+]c1ccc([SiH2]C)cc1,O,187.7

### NCc1cccc2cc[nH]c12

ion formed,atom,proton affinity (kcal/mol)
[NH3+]Cc1cccc2cc[nH]c12,N,217.9

### NC=COCOC(F)(F)F

ion formed,atom,proton affinity (kcal/mol)
[NH3+]C=COCOC(F)(F)F,N,212.3